Calculated conformers of C=Cc1nc(N)c[nH]1 (isolated molecules, atoms numbered as in the SMILES, hydrogens last, ±0.1 kcal/mol):

| conformer | shape | relative energy (kcal/mol) |
| --- | --- | --- |
| 1 | C1-C2-C3-N4 -1°; N4-C5-N6-H12 -145° | 0.00 |
| 2 | C1-C2-C3-N4 -177°; N4-C5-N6-H12 21° | 0.07 |